## Enthalpies of isomers of C9H16O, computed (isolated molecules, 298.15 K, machine-learned potential, ±0.8 kJ/mol)

| isomer | enthalpy above the lowest of these (kJ/mol) |
| --- | --- |
| CCC(=O)/C=C\C(C)(C)C | 22.1 |
| CCC(=O)/C=C/C(C)(C)C | 0.0 |